Electron affinities of radicals (computed, gas phase, 298.15 K, machine-learned potential, ±0.6 kcal/mol):

radical	anion	electron affinity (kcal/mol)
C#CCNS(=O)(=O)c1cccc(NC([CH2])=O)c1	C#CCNS(=O)(=O)c1cccc(NC([CH2-])=O)c1	55.9
C#CCNS(=O)(=O)c1cccc([N]C(C)=O)c1	C#CCNS(=O)(=O)c1cccc([N-]C(C)=O)c1	74.2
C#CC[N]S(=O)(=O)c1cccc(NC(C)=O)c1	C#CC[N-]S(=O)(=O)c1cccc(NC(C)=O)c1	79.5
[C]#CCNS(=O)(=O)c1cccc(NC(C)=O)c1	[C-]#CCNS(=O)(=O)c1cccc(NC(C)=O)c1	98.7